# Calculated proton affinities (isolated molecules, 298.15 K, machine-learned potential, ±3 kJ/mol)

## CSC1(C)CCCCC(Cl)C(Br)C1

ion formed	atom	proton affinity (kJ/mol)
C[SH+]C1(C)CCCCC(Cl)C(Br)C1	S	859.9

## CSC1(CCC2CCCc3nccnc32)Cc2cocc2CN1

ion formed	atom	proton affinity (kJ/mol)
CSC1(CCC2CCCc3nccnc32)Cc2cocc2C[NH2+]1	N	993.0
CSC1(CCC2CCCc3ncc[nH+]c32)Cc2cocc2CN1	N	981.7
CSC1(CCC2CCCc3[nH+]ccnc32)Cc2cocc2CN1	N	938.6